Conformers, computed (isolated molecules, atoms numbered as in the SMILES, hydrogens last, ±0.004 eV):

**C#CCNC(=O)[C@H](C=O)CC(C)C**

conformer: shape | ΔE (eV)
1: C2-C3-N4-C5 -104°; C3-N4-C5-O6 -7°; N4-C5-C7-C8 -11°; C5-C7-C8-O9 1°; C5-C7-C10-C11 79°; hydrogen bond N4-H···O9 1.91 Å | 0.000
2: C2-C3-N4-C5 -174°; C3-N4-C5-O6 2°; N4-C5-C7-C8 4°; C5-C7-C8-O9 7°; C5-C7-C10-C11 56°; hydrogen bond N4-H···O9 1.93 Å | 0.002
3: C2-C3-N4-C5 -109°; C3-N4-C5-O6 -9°; N4-C5-C7-C8 -60°; C5-C7-C8-O9 77°; C5-C7-C10-C11 -174°; hydrogen bond N4-H···O9 2.27 Å | 0.024
4: C2-C3-N4-C5 -100°; C3-N4-C5-O6 -10°; N4-C5-C7-C8 -61°; C5-C7-C8-O9 76°; C5-C7-C10-C11 -156°; hydrogen bond N4-H···O9 2.24 Å | 0.042
5: C2-C3-N4-C5 -153°; C3-N4-C5-O6 0°; N4-C5-C7-C8 -47°; C5-C7-C8-O9 75°; C5-C7-C10-C11 -152°; hydrogen bond N4-H···O9 2.18 Å | 0.046

**CC(=O)c1cc(O)cnn1**

1: C1-C2-C4-C5 -180°; C5-C6-O7-H15 0° | 0.000
2: C1-C2-C4-C5 179°; C5-C6-O7-H15 180° | 0.024
3: C1-C2-C4-C5 0°; C5-C6-O7-H15 180° | 0.327

**CS(=O)(=O)c1ncc(C(=O)Cc2cccc(Cl)c2)s1**

1: C1-S2-C5-N6 50°; C7-C8-C9-O10 179°; C8-C9-C11-C12 -77°; C9-C11-C12-C13 -56° | 0.000
2: C1-S2-C5-N6 -53°; C7-C8-C9-O10 -179°; C8-C9-C11-C12 -75°; C9-C11-C12-C13 -54° | 0.005
3: C1-S2-C5-N6 -51°; C7-C8-C9-O10 180°; C8-C9-C11-C12 -69°; C9-C11-C12-C13 -48° | 0.006
4: C1-S2-C5-N6 -54°; C7-C8-C9-O10 1°; C8-C9-C11-C12 -74°; C9-C11-C12-C13 -55° | 0.026
5: C1-S2-C5-N6 3°; C7-C8-C9-O10 -180°; C8-C9-C11-C12 -73°; C9-C11-C12-C13 -51° | 0.037

**CC(=O)OCC(=O)OCC(F)(F)F**

1: C1-C2-O4-C5 175°; C2-O4-C5-C6 -71°; O4-C5-C6-O7 -9°; C5-C6-O8-C9 177°; C6-O8-C9-C10 -103° | 0.000
2: C1-C2-O4-C5 -176°; C2-O4-C5-C6 71°; O4-C5-C6-O7 9°; C5-C6-O8-C9 -179°; C6-O8-C9-C10 178° | 0.003
3: C1-C2-O4-C5 177°; C2-O4-C5-C6 -66°; O4-C5-C6-O7 164°; C5-C6-O8-C9 177°; C6-O8-C9-C10 -179° | 0.016
4: C1-C2-O4-C5 -174°; C2-O4-C5-C6 74°; O4-C5-C6-O7 3°; C5-C6-O8-C9 179°; C6-O8-C9-C10 -105° | 0.023
5: C1-C2-O4-C5 -179°; C2-O4-C5-C6 69°; O4-C5-C6-O7 -168°; C5-C6-O8-C9 179°; C6-O8-C9-C10 -107° | 0.035